# Heats of reaction (computed, isolated molecules, 298.15 K, ±0.6 kcal/mol)

reaction	heat of reaction (kcal/mol)	Gibbs energy of reaction (kcal/mol)
Cc1ccc(C(O)Cl)cc1 + Cl (hydrogen chloride) → Cc1ccc(CO)cc1 + ClCl (chlorine)	33.1	32.2
CO (methanol) + Cc1ccc(C)cc1 → Cc1ccc(CO)cc1 + C (methane)	-4.8	-2.9
Cc1ccc(F)cc1Cl + Cl (hydrogen chloride) → Cc1ccc(F)cc1 + ClCl (chlorine)	29.6	28.5
Cc1ccc(F)c(Cl)c1 + Cl (hydrogen chloride) → Cc1ccc(F)cc1 + ClCl (chlorine)	26.9	26.4